Calculated geometry of CS[C@@H]1C[C@H]1[S@](C)=O, C5H10OS2 (isolated molecules, Å, at the energy minimum)

18
CS[C@@H]1C[C@H]1[S@](C)=O C5H10OS2
C 2.458 -1.240 -1.493
S 1.993 -0.045 -0.228
C 0.235 -0.242 -0.293
C -0.565 0.364 -1.417
C -0.593 0.984 -0.055
S -2.101 0.790 0.888
C -1.307 0.737 2.497
O -2.589 -0.583 0.611
H 2.129 -2.239 -1.218
H 3.543 -1.229 -1.562
H 2.033 -0.960 -2.455
H -0.170 -1.159 0.117
H -1.444 -0.189 -1.718
H -0.033 0.900 -2.188
H -0.097 1.934 0.095
H -0.595 -0.086 2.505
H -0.809 1.688 2.681
H -2.089 0.574 3.234

Rotational constants (GHz): 3.169, 0.763, 0.699